Isomers of C9H10N2O4 (computed, gas phase, 298.15 K, machine-learned potential, ±3 kJ/mol)

| isomer | ΔH relative to the lowest isomer listed (kJ/mol) |
| --- | --- |
| COc1cccc(NC(=O)C[N+](=O)[O-])c1 | 43 |
| COC(=O)c1cccc(NC[N+](=O)[O-])c1 | 15 |
| COC(=O)Cc1cccc(N[N+](=O)[O-])c1 | 73 |
| CC(=O)Oc1cccc(NC[N+](=O)[O-])c1 | 16 |
| COC(=O)CNc1cccc([N+](=O)[O-])c1 | 28 |
| O=C(C[N+](=O)[O-])Nc1cccc(CO)c1 | 20 |
| O=C(NCCO)c1cccc([N+](=O)[O-])c1 | 9 |
| NCCOC(=O)c1cccc([N+](=O)[O-])c1 | 18 |
| NCc1cccc(C(=O)OC[N+](=O)[O-])c1 | 24 |
| COc1cccc(C(=O)NC[N+](=O)[O-])c1 | 32 |
| COCC(=O)Nc1cccc([N+](=O)[O-])c1 | 45 |
| O=C(CCO)Nc1cccc([N+](=O)[O-])c1 | 0 |